Effects of one substituent (calculated, isolated molecules, 298.15 K, machine-learned potential, ±2 kJ/mol)

Addition of methanol to the carbonyl group with CO

substituent	molecule	product	reaction enthalpy (kJ/mol)
nitro	O=C(CC1CC1)c1cccc([N+](=O)[O-])c1	COC(O)(CC1CC1)c1cccc([N+](=O)[O-])c1	-41.0
trifluoromethyl	O=C(CC1CC1)c1cccc(C(F)(F)F)c1	COC(O)(CC1CC1)c1cccc(C(F)(F)F)c1	-40.7
bromo	O=C(CC1CC1)c1cccc(Br)c1	COC(O)(CC1CC1)c1cccc(Br)c1	-40.1
chloro	O=C(CC1CC1)c1cccc(Cl)c1	COC(O)(CC1CC1)c1cccc(Cl)c1	-40.1
phenyl	O=C(CC1CC1)c1cccc(-c2ccccc2)c1	COC(O)(CC1CC1)c1cccc(-c2ccccc2)c1	-39.0
ethynyl	C#Cc1cccc(C(=O)CC2CC2)c1	C#Cc1cccc(C(O)(CC2CC2)OC)c1	-38.6
mercapto	O=C(CC1CC1)c1cccc(S)c1	COC(O)(CC1CC1)c1cccc(S)c1	-38.5
carboxy	O=C(O)c1cccc(C(=O)CC2CC2)c1	COC(O)(CC1CC1)c1cccc(C(=O)O)c1	-38.2
methoxycarbonyl	COC(=O)c1cccc(C(=O)CC2CC2)c1	COC(=O)c1cccc(C(O)(CC2CC2)OC)c1	-37.8
vinyl	C=Cc1cccc(C(=O)CC2CC2)c1	C=Cc1cccc(C(O)(CC2CC2)OC)c1	-37.5
H	O=C(CC1CC1)c1ccccc1	COC(O)(CC1CC1)c1ccccc1	-37.3
cyano	N#Cc1cccc(C(=O)CC2CC2)c1	COC(O)(CC1CC1)c1cccc(C#N)c1	-36.9
methylthio	CSc1cccc(C(=O)CC2CC2)c1	COC(O)(CC1CC1)c1cccc(SC)c1	-36.9
acetamido	CC(=O)Nc1cccc(C(=O)CC2CC2)c1	COC(O)(CC1CC1)c1cccc(NC(C)=O)c1	-36.9
isopropyl	CC(C)c1cccc(C(=O)CC2CC2)c1	COC(O)(CC1CC1)c1cccc(C(C)C)c1	-36.4
ethyl	CCc1cccc(C(=O)CC2CC2)c1	CCc1cccc(C(O)(CC2CC2)OC)c1	-35.0
hydroxy	O=C(CC1CC1)c1cccc(O)c1	COC(O)(CC1CC1)c1cccc(O)c1	-34.9
dimethylamino	CN(C)c1cccc(C(=O)CC2CC2)c1	COC(O)(CC1CC1)c1cccc(N(C)C)c1	-34.6
carbamoyl	NC(=O)c1cccc(C(=O)CC2CC2)c1	COC(O)(CC1CC1)c1cccc(C(N)=O)c1	-34.3
aminomethyl	NCc1cccc(C(=O)CC2CC2)c1	COC(O)(CC1CC1)c1cccc(CN)c1	-32.9

Bond dissociation enthalpy

substituent	molecule	product	bond dissociation enthalpy (kJ/mol)
amino	COC(=O)COCN	COC(=O)[CH]OCN + [H]	357.6
dimethylamino	COC(=O)COCN(C)C	COC(=O)[CH]OCN(C)C + [H]	366.2
cyclopropyl	COC(=O)COCC1CC1	COC(=O)[CH]OCC1CC1 + [H]	366.7
formyl	COC(=O)COCC=O	COC(=O)[CH]OCC=O + [H]	367.0
tert-butyl	COC(=O)COCC(C)(C)C	COC(=O)[CH]OCC(C)(C)C + [H]	367.1
isopropyl	COC(=O)COCC(C)C	COC(=O)[CH]OCC(C)C + [H]	367.4
methyl	CCOCC(=O)OC	CCO[CH]C(=O)OC + [H]	368.2
benzyl	COC(=O)COCCc1ccccc1	COC(=O)[CH]OCCc1ccccc1 + [H]	368.5
aminomethyl	COC(=O)COCCN	COC(=O)[CH]OCCN + [H]	369.1
ethynyl	C#CCOCC(=O)OC	C#CCO[CH]C(=O)OC + [H]	369.3
2-furyl	COC(=O)COCc1ccco1	COC(=O)[CH]OCc1ccco1 + [H]	372.0
methylthio	COC(=O)COCSC	COC(=O)[CH]OCSC + [H]	372.5
mercapto	COC(=O)COCS	COC(=O)[CH]OCS + [H]	372.9
methoxy	COCOCC(=O)OC	COCO[CH]C(=O)OC + [H]	373.2
acetyl	COC(=O)COCC(C)=O	COC(=O)[CH]OCC(C)=O + [H]	373.3
cyano	COC(=O)COCC#N	COC(=O)[CH]OCC#N + [H]	379.2
acetoxy	COC(=O)COCOC(C)=O	COC(=O)[CH]OCOC(C)=O + [H]	380.2
fluoro	COC(=O)COCF	COC(=O)[CH]OCF + [H]	382.1
bromo	COC(=O)COCBr	COC(=O)[CH]OCBr + [H]	382.7
chloro	COC(=O)COCCl	COC(=O)[CH]OCCl + [H]	383.0

substituent	molecule	product	bond dissociation enthalpy (kJ/mol)
bromo	N#CCCCBr	N#CC[CH]CBr + [H]	410.3
methylsulfinyl	CS(=O)CCCC#N	CS(=O)C[CH]CC#N + [H]	412.0
methylsulfonyl	CS(=O)(=O)CCCC#N	CS(=O)(=O)C[CH]CC#N + [H]	414.8
2-oxopropyl	CC(=O)CCCCC#N	CC(=O)CC[CH]CC#N + [H]	416.3
carboxymethyl	N#CCCCCC(=O)O	N#CC[CH]CCC(=O)O + [H]	419.1
allyl	C=CCCCCC#N	C=CCC[CH]CC#N + [H]	419.1
H	CCCC#N	C[CH]CC#N + [H]	419.3
methyl	CCCCC#N	CC[CH]CC#N + [H]	419.7
dimethylamino	CN(C)CCCC#N	CN(C)C[CH]CC#N + [H]	420.0
acetamido	CC(=O)NCCCC#N	CC(=O)NC[CH]CC#N + [H]	420.3
cyanomethyl	N#CCCCCC#N	N#CC[CH]CCC#N + [H]	420.5
vinyl	C=CCCCC#N	C=CC[CH]CC#N + [H]	420.9
4-nitrophenyl	N#CCCCc1ccc([N+](=O)[O-])cc1	N#CC[CH]Cc1ccc([N+](=O)[O-])cc1 + [H]	421.4
formyl	N#CCCCC=O	N#CC[CH]CC=O + [H]	421.6
methoxycarbonyl	COC(=O)CCCC#N	COC(=O)C[CH]CC#N + [H]	423.0
carboxy	N#CCCCC(=O)O	N#CC[CH]CC(=O)O + [H]	423.3
carbamoyl	N#CCCCC(N)=O	N#CC[CH]CC(N)=O + [H]	423.7
ethynyl	C#CCCCC#N	C#CC[CH]CC#N + [H]	425.9